# Enthalpies of isomers (calculated, isolated molecules, 298.15 K, ±0.018 eV)

## C10H14O2

isomer	enthalpy above the lowest of these (eV)
OCC[C@H](O)Cc1ccccc1	0.000
CO[C@H](CCO)c1ccccc1	0.455
C=CC[C@H]1CCC=C1C(=O)OC	0.682
CC(=O)C/C=C/C(=O)CC1CC1	1.386
CC(=O)C/C=C/C=C/C=C/CO	1.497

## C10H22BClN2O4

isomer	enthalpy above the lowest of these (eV)
CN(CCl)[C@H](CCOB(O)O)[C@@H]1CNC[C@@H]1CO	0.000
CN(CCl)[C@H](CCOB(O)O)[C@H]1CNC[C@H]1CO	0.090
CN(CCl)[C@H](CCOB(O)O)[C@@H]1CNC[C@H]1CO	0.101
CN(CCl)[C@H](CCOB(O)O)[C@H]1CNC[C@@H]1CO	0.166